## Deprotonation enthalpies (calculated, isolated molecules, 298.15 K, machine-learned potential, ±0.6 kcal/mol)

### COc1ccc(OCCNN)cc1

ion formed: atom | deprotonation enthalpy (kcal/mol)
COc1ccc(OCC[N-]N)cc1: N | 387.3
COc1ccc(OCCN[NH-])cc1: N | 388.8

### COc1ccc(Oc2ccc[nH]2)nc1

COc1ccc(Oc2ccc[n-]2)nc1: N | 348.1